Proton affinities, calculated (gas phase, 298.15 K, ±0.02 eV)

OCc1ccnc(Cl)n1

ion formed,atom,proton affinity (eV)
OCc1ccnc(Cl)[nH+]1,N,9.295
OCc1cc[nH+]c(Cl)n1,N,9.216

O=C(O)c1cc(S)nc(C(=O)O)c1

ion formed,atom,proton affinity (eV)
O=C(O)c1cc(S)[nH+]c(C(=O)O)c1,N,9.318
O=C(O)c1cc(S)nc(C(O)=[OH+])c1,O,8.679
O=C(O)c1cc(C(O)=[OH+])cc(S)n1,O,8.022
O=C(O)c1cc([SH2+])nc(C(=O)O)c1,S,7.765

C=CC=C(CCO)C(=O)Cl

ion formed,atom,proton affinity (eV)
C=CC=C(CCO)C(=[OH+])Cl,O,8.732

CS(=O)(=O)c1cscc1[N+](=O)[O-]

ion formed,atom,proton affinity (eV)
CS(=O)(=[OH+])c1cscc1[N+](=O)[O-],O,8.429

CC(C)C1CCCC(C#N)N1

ion formed,atom,proton affinity (eV)
CC(C)C1CCCC(C#N)[NH2+]1,N,9.444
CC(C)C1CCCC(C#[NH+])N1,N,8.443

O=CC(=O)Oc1ccccc1

ion formed,atom,proton affinity (eV)
O=CC(=[OH+])Oc1ccccc1,O,8.275
O=C(C=[OH+])Oc1ccccc1,O,7.797
O=CC(=O)[OH+]c1ccccc1,O,7.565

COc1ccc(C(C)CC=O)cc1

ion formed,atom,proton affinity (eV)
COc1ccc(C(C)CC=[OH+])cc1,O,8.781
C[OH+]c1ccc(C(C)CC=O)cc1,O,8.291

CCC(CB(O)O)(OC)OC

ion formed,atom,proton affinity (eV)
CCC(CB(O)[OH2+])(OC)OC,O,8.093

COc1ccc(C(F)(F)F)cc1

ion formed,atom,proton affinity (eV)
C[OH+]c1ccc(C(F)(F)F)cc1,O,7.789

C=CCOC(C=C)NC(C)=O

ion formed,atom,proton affinity (eV)
C=CCOC(C=C)NC(C)=[OH+],O,9.466